Calculated conformers (isolated molecules, atoms numbered as in the SMILES, hydrogens last, machine-learned potential, ±0.004 eV):

**C1CCC(OC2CCCCC2)CC1**

conformer	shape	relative energy (eV)
1	C3-C4-O5-C6 -155°; C4-O5-C6-C7 -155°	0.000
2	C3-C4-O5-C6 84°; C4-O5-C6-C7 -153°	0.016
3	C3-C4-O5-C6 159°; C4-O5-C6-C7 -84°	0.018
4	C3-C4-O5-C6 -178°; C4-O5-C6-C7 180°	0.020
5	C3-C4-O5-C6 -155°; C4-O5-C6-C7 74°	0.043

**C1CCC(O[C@H]2NCC[C@H]3CC[C@H]32)C1**

conformer	shape	relative energy (eV)
1	C3-C4-O5-C6 -163°; C4-O5-C6-N7 74°; O5 on C6 equatorial; C11 on C10 axial; C12 on C13 axial	0.000
2	C3-C4-O5-C6 -170°; C4-O5-C6-N7 70°; O5 on C6 equatorial; C11 on C10 axial; C12 on C13 axial	0.008
3	C3-C4-O5-C6 -97°; C4-O5-C6-N7 65°; O5 on C6 equatorial; C11 on C10 axial; C12 on C13 axial	0.052
4	C3-C4-O5-C6 -72°; C4-O5-C6-N7 119°	0.081
5	C3-C4-O5-C6 -165°; C4-O5-C6-N7 68°	0.108

**C1CCC(O[C@H]2NCC[C@H]3CC[C@@H]32)C1**

conformer	shape	relative energy (eV)
1	C3-C4-O5-C6 162°; C4-O5-C6-N7 166°; O5 on C6 equatorial; C11 on C10 equatorial; C12 on C13 equatorial	0.000
2	C3-C4-O5-C6 164°; C4-O5-C6-N7 166°; O5 on C6 equatorial; C11 on C10 equatorial; C12 on C13 equatorial	0.003

**C1CCC(O[C@H]2NCC[C@@H]3CC[C@H]32)C1**

conformer	shape	relative energy (eV)
1	C3-C4-O5-C6 -167°; C4-O5-C6-N7 72°; O5 on C6 axial; C11 on C10 equatorial; C12 on C13 equatorial	0.000
2	C3-C4-O5-C6 -161°; C4-O5-C6-N7 69°; O5 on C6 axial; C11 on C10 equatorial; C12 on C13 equatorial	0.005
3	C3-C4-O5-C6 -66°; C4-O5-C6-N7 94°; O5 on C6 axial; C11 on C10 equatorial; C12 on C13 equatorial	0.046

**C1CCC(O[C@H]2NCC[C@@H]3CC[C@@H]32)C1**

conformer	shape	relative energy (eV)
1	C3-C4-O5-C6 -166°; C4-O5-C6-N7 73°	0.000
2	C3-C4-O5-C6 -163°; C4-O5-C6-N7 72°	0.003
3	C3-C4-O5-C6 -82°; C4-O5-C6-N7 151°	0.003
4	C3-C4-O5-C6 -176°; C4-O5-C6-N7 60°	0.053
5	C3-C4-O5-C6 -74°; C4-O5-C6-N7 88°	0.088

**C1CCC(OCC2CC2)CC1**

conformer	shape	relative energy (eV)
1	C3-C4-O5-C6 73°; C4-O5-C6-C7 175°; O5-C6-C7-C8 -83°; O5 on C4 equatorial	0.000
2	C3-C4-O5-C6 69°; C4-O5-C6-C7 64°; O5-C6-C7-C8 -165°; O5 on C4 equatorial	0.009
3	C3-C4-O5-C6 81°; C4-O5-C6-C7 -177°; O5-C6-C7-C8 -33°; O5 on C4 equatorial	0.012
4	C3-C4-O5-C6 68°; C4-O5-C6-C7 -106°; O5-C6-C7-C8 -148°; O5 on C4 equatorial	0.049
5	C3-C4-O5-C6 -54°; C4-O5-C6-C7 -167°; O5-C6-C7-C8 154°; O5 on C4 equatorial	0.089